One bond to hydrogen stretched or pressed: calculated positions (bohr) and forces (hartree/bohr, ±0.00018); atoms in the order of the SMILES, hydrogens last

molecule	bond	relaxed length (bohr)	length (bohr)	force on H, away from its neighbour (hartree/bohr)	energy above the relaxed shape (hartree)
C=C/C=C/C=C/Cc1ccccc1	C2–H16	2.049	2.255	-0.0530	0.0060
CC(=O)CCOC(=S)C[C@@H]1CO1	C1–H15	2.059	1.894	0.0729	0.0055
CC(=O)N[C@@H]1COC(=O)[C@@H]1C#N	C1–H14	2.056	1.810	0.1251	0.0136
N#C[C@@H](O)Cc1ccco1	C5–H14	2.061	2.266	-0.0506	0.0058
C=C[C@@H](N=C=O)C(C)(C)C	C9–H19	2.062	2.681	-0.0860	0.0360
CN(C)/C=C\[C@@H]1C[C@H]1CCO	C9–H25	2.067	2.480	-0.0735	0.0187

C=C/C=C/C=C/Cc1ccccc1

atom x y z Fx Fy Fz
C1 5.350 8.245 2.003 0.0002 0.0001 0.0024
C2 4.202 6.353 3.234 0.0018 -0.0005 0.0478
C3 2.853 4.324 1.989 -0.0002 -0.0003 0.0028
C4 1.692 2.433 3.236 -0.0003 -0.0005 -0.0004
C5 0.341 0.402 1.996 0.0001 -0.0001 0.0007
C6 -0.798 -1.477 3.259 0.0001 0.0004 -0.0007
C7 -2.224 -3.638 2.087 0.0004 -0.0004 0.0000
C8 -2.313 -3.575 -0.750 -0.0002 0.0003 -0.0001
C9 -0.425 -4.730 -2.179 0.0000 0.0000 0.0005
C10 -0.459 -4.606 -4.803 0.0001 -0.0002 -0.0006
C11 -2.390 -3.318 -6.037 0.0003 -0.0001 0.0001
C12 -4.282 -2.159 -4.630 -0.0005 0.0003 -0.0001
C13 -4.239 -2.288 -2.005 0.0003 -0.0003 0.0000
H14 5.319 8.345 -0.040 -0.0003 -0.0005 0.0004
H15 6.337 9.724 3.003 0.0000 0.0000 -0.0001
H16 4.268 6.297 5.487 -0.0017 0.0011 -0.0530
H17 2.791 4.358 -0.061 0.0002 0.0004 0.0001
H18 1.758 2.403 5.286 0.0001 0.0002 -0.0001
H19 0.273 0.437 -0.051 0.0000 0.0000 -0.0003
H20 -0.707 -1.477 5.308 0.0000 0.0000 0.0003
H21 -4.147 -3.644 2.842 -0.0003 0.0000 0.0000
H22 -1.366 -5.411 2.713 -0.0001 0.0001 0.0000
H23 1.084 -5.728 -1.224 0.0000 0.0000 -0.0001
H24 1.017 -5.517 -5.883 -0.0001 0.0001 0.0001
H25 -2.421 -3.225 -8.077 0.0000 0.0000 0.0001
H26 -5.791 -1.157 -5.575 0.0002 -0.0002 0.0002
H27 -5.712 -1.379 -0.915 -0.0001 0.0001 0.0000

CC(=O)CCOC(=S)C[C@@H]1CO1

atom x y z Fx Fy Fz
C1 -1.750 2.864 5.465 0.0497 0.0172 -0.0439
C2 -1.006 0.626 3.877 0.0007 0.0012 -0.0010
O3 1.178 0.030 3.556 0.0006 -0.0007 -0.0002
C4 -3.158 -0.859 2.696 0.0001 -0.0002 0.0002
C5 -2.274 -2.673 0.689 -0.0002 -0.0003 -0.0003
O6 -1.320 -1.149 -1.339 0.0000 0.0000 0.0002
C7 -0.206 -2.305 -3.275 -0.0003 -0.0003 0.0003
S8 -0.051 -5.352 -3.693 0.0002 0.0000 -0.0001
C9 1.044 -0.384 -4.949 0.0003 -0.0003 -0.0003
C10 3.666 0.124 -3.940 0.0002 0.0005 -0.0002
C11 4.058 1.940 -1.905 -0.0006 0.0003 0.0000
O12 4.689 2.557 -4.471 0.0000 -0.0004 0.0001
H13 -2.513 4.336 4.241 0.0011 0.0004 -0.0011
H14 -0.115 3.586 6.470 0.0005 0.0003 -0.0011
H15 -3.118 2.390 6.686 -0.0526 -0.0183 0.0471
H16 -4.092 -1.912 4.210 -0.0001 0.0001 0.0000
H17 -4.563 0.449 1.942 0.0001 0.0000 0.0000
H18 -0.757 -3.884 1.369 -0.0001 0.0001 0.0000
H19 -3.802 -3.858 -0.020 0.0002 0.0002 0.0002
H20 1.146 -1.103 -6.870 -0.0001 0.0002 0.0002
H21 -0.024 1.376 -4.912 -0.0001 0.0001 0.0000
H22 4.997 -1.420 -4.144 -0.0001 -0.0001 0.0000
H23 5.649 1.724 -0.644 0.0004 -0.0001 0.0001
H24 2.438 2.936 -1.151 0.0002 -0.0001 -0.0001

CC(=O)N[C@@H]1COC(=O)[C@@H]1C#N

atom x y z Fx Fy Fz
C1 0.828 -5.237 -2.288 0.0916 0.0348 0.0684
C2 -0.186 -3.520 -0.263 0.0015 0.0009 0.0025
O3 -1.612 -4.240 1.396 0.0003 0.0002 -0.0012
N4 0.537 -1.043 -0.408 -0.0006 -0.0004 0.0001
C5 -0.175 0.654 1.611 -0.0001 -0.0003 -0.0003
C6 -2.990 1.293 1.514 -0.0001 0.0002 -0.0006
O7 -3.227 3.347 -0.255 0.0002 -0.0002 0.0003
C8 -1.010 4.551 -0.557 -0.0003 -0.0003 0.0001
O9 -0.694 6.318 -1.913 0.0001 0.0001 0.0000
C10 0.952 3.277 1.167 0.0003 0.0007 0.0001
C11 3.482 3.297 0.095 -0.0006 0.0000 0.0000
N12 5.466 3.147 -0.808 0.0005 0.0000 -0.0001
H13 1.616 -6.908 -1.392 0.0015 0.0007 0.0011
H14 -0.552 -5.763 -3.335 -0.0953 -0.0364 -0.0724
H15 2.258 -4.340 -3.461 0.0008 0.0001 0.0016
H16 2.002 -0.585 -1.530 0.0002 -0.0001 -0.0001
H17 0.335 -0.146 3.436 -0.0001 -0.0001 0.0003
H18 -4.121 -0.273 0.838 0.0001 0.0002 0.0001
H19 -3.674 1.919 3.352 0.0000 0.0001 0.0002
H20 0.958 4.327 2.944 0.0001 -0.0002 -0.0002

N#C[C@@H](O)Cc1ccco1

atom x y z Fx Fy Fz
N1 4.236 0.717 -3.963 0.0000 0.0000 0.0006
C2 4.012 0.457 -1.804 -0.0004 0.0000 -0.0007
C3 3.682 0.079 0.949 -0.0006 -0.0004 0.0028
O4 3.433 2.393 2.227 0.0012 -0.0001 -0.0003
C5 1.464 -1.722 1.446 -0.0037 -0.0051 0.0444
C6 -0.955 -0.810 0.360 0.0007 0.0003 0.0022
C7 -2.550 -1.722 -1.421 0.0001 -0.0003 0.0001
C8 -4.533 0.103 -1.689 -0.0002 0.0000 -0.0004
C9 -3.989 1.994 -0.062 0.0005 -0.0006 -0.0001
O10 -1.809 1.480 1.219 -0.0001 0.0000 0.0000
H11 5.411 -0.780 1.660 0.0000 0.0000 0.0000
H12 1.758 3.029 1.916 -0.0008 0.0003 -0.0002
H13 1.886 -3.564 0.627 -0.0002 -0.0001 0.0016
H14 1.302 -1.963 3.693 0.0038 0.0054 -0.0502
H15 -2.332 -3.473 -2.431 0.0000 0.0002 0.0000
H16 -6.135 0.015 -2.935 0.0000 -0.0001 0.0001
H17 -4.896 3.746 0.406 -0.0002 0.0004 0.0001

C=C[C@@H](N=C=O)C(C)(C)C

atom x y z Fx Fy Fz
C1 5.190 0.102 1.607 -0.0001 0.0005 -0.0001
C2 3.243 -0.860 0.338 0.0002 -0.0001 0.0004
C3 1.211 0.722 -0.846 0.0008 0.0003 -0.0008
N4 1.124 0.264 -3.561 -0.0002 -0.0006 -0.0001
C5 1.644 -1.496 -4.904 0.0002 -0.0002 -0.0004
O6 2.076 -3.065 -6.408 -0.0001 0.0004 0.0004
C7 -1.441 0.358 0.329 0.0029 0.0078 -0.0001
C8 -2.351 -2.364 0.045 -0.0002 -0.0009 0.0032
C9 -1.296 1.053 3.125 0.0232 0.0624 0.0063
C10 -3.288 2.136 -0.994 -0.0008 0.0001 -0.0005
H11 6.621 -1.098 2.429 0.0000 -0.0001 -0.0001
H12 5.398 2.122 1.853 -0.0001 -0.0003 0.0000
H13 3.082 -2.888 0.091 0.0000 -0.0001 0.0000
H14 1.708 2.710 -0.610 -0.0005 -0.0002 0.0003
H15 -4.236 -2.550 0.856 0.0000 -0.0002 -0.0002
H16 -1.117 -3.689 1.030 -0.0003 0.0001 -0.0003
H17 -2.462 -2.919 -1.935 0.0003 0.0007 -0.0001
H18 -3.177 0.965 3.962 0.0014 0.0057 0.0008
H19 -0.364 3.546 3.448 -0.0299 -0.0800 -0.0098
H20 -0.067 -0.230 4.165 0.0029 0.0053 0.0008
H21 -3.442 1.698 -2.998 0.0000 -0.0002 0.0001
H22 -5.158 1.963 -0.145 0.0002 0.0000 -0.0001
H23 -2.681 4.097 -0.805 0.0002 -0.0003 0.0002

CN(C)/C=C\[C@@H]1C[C@H]1CCO

atom x y z Fx Fy Fz
C1 -1.457 0.298 -4.303 0.0001 -0.0001 0.0002
N2 -0.174 -1.512 -2.659 0.0002 0.0004 -0.0005
C3 1.433 -3.180 -4.163 -0.0003 -0.0003 0.0002
C4 -1.980 -2.954 -1.265 -0.0001 0.0001 0.0011
C5 -2.185 -2.839 1.244 0.0002 0.0000 -0.0013
C6 -0.567 -1.256 2.903 0.0009 -0.0005 0.0008
C7 -1.724 0.031 5.157 0.0004 -0.0002 0.0000
C8 -0.855 1.579 2.942 -0.0016 0.0052 0.0010
C9 1.451 3.228 3.165 -0.0170 0.0521 0.0261
C10 2.692 3.765 0.628 -0.0004 0.0050 0.0002
O11 3.687 1.578 -0.529 -0.0005 -0.0002 0.0016
H12 -2.629 1.543 -3.162 -0.0001 0.0002 0.0000
H13 -0.046 1.428 -5.288 0.0000 0.0000 0.0000
H14 -2.658 -0.645 -5.708 0.0000 0.0000 -0.0001
H15 0.338 -4.254 -5.563 0.0000 0.0001 0.0001
H16 2.396 -4.501 -2.919 0.0002 -0.0001 0.0000
H17 2.840 -2.049 -5.146 0.0002 0.0002 -0.0001
H18 -3.223 -4.177 -2.363 -0.0002 -0.0002 -0.0003
H19 -3.618 -4.007 2.127 0.0000 0.0001 0.0002
H20 1.357 -1.912 3.136 0.0000 -0.0004 0.0001
H21 -0.628 0.141 6.876 0.0001 0.0001 -0.0002
H22 -3.735 -0.202 5.426 -0.0001 0.0001 0.0000
H23 -2.344 2.319 1.743 0.0006 -0.0003 0.0003
H24 2.829 2.310 4.400 -0.0007 0.0033 0.0019
H25 0.835 5.384 4.224 0.0188 -0.0638 -0.0313
H26 4.271 5.063 0.886 -0.0005 -0.0003 -0.0001
H27 1.323 4.699 -0.620 0.0001 -0.0002 0.0001
H28 2.277 0.485 -0.996 -0.0002 -0.0003 -0.0001